Calculated positions (Å) and forces (eV/Å, ±0.009), one bond to hydrogen stretched or pressed. Atoms in the order of the SMILES, hydrogens last

molecule	bond	relaxed length (Å)	length (Å)	force on H, away from its neighbour (eV/Å)	energy above the relaxed shape (eV)
COCc1cccnc1COC	C7–H20	1.082	0.952	6.640	0.379
C=C[C@@H](SC)S/C=C\CCl	C2–H13	1.084	0.953	6.663	0.383
NC(=O)[C@@H]1COC(=O)[C@H]1Cl	C5–H14	1.084	1.192	-2.731	0.165
CN(/C=C\C(C)(C)C)C[SiH3]	C4–H15	1.088	1.001	3.733	0.148
CC(=O)CC[C@@H](Cl)C(=O)O	C4–H15	1.094	0.962	6.295	0.364
C#CCC1=C[C@@H]1c1ccc(C)cc1	C6–H18	1.088	1.196	-2.568	0.154

COCc1cccnc1COC

25
positions, forces
C -1.279 2.992 -1.641 -0.005 0.009 0.028
O -0.564 1.782 -1.730 0.011 -0.022 0.007
C -0.631 1.062 -0.520 -0.012 0.009 -0.028
C 0.176 -0.199 -0.647 0.030 0.003 -0.015
C 1.146 -0.327 -1.633 0.025 0.010 -0.037
C 1.882 -1.503 -1.711 -0.084 0.098 0.029
C 1.616 -2.513 -0.799 -3.183 5.538 0.076
N 0.690 -2.409 0.158 -0.132 0.117 0.089
C -0.015 -1.276 0.230 0.008 -0.046 0.001
C -1.046 -1.210 1.329 0.016 -0.009 0.032
O -0.870 -0.093 2.181 -0.011 -0.022 -0.023
C 0.307 -0.208 2.956 0.017 0.030 0.024
H -1.201 3.486 -2.604 0.003 0.007 -0.013
H -0.860 3.640 -0.866 -0.003 0.000 -0.001
H -2.334 2.811 -1.412 0.000 -0.002 -0.005
H -1.673 0.825 -0.277 -0.010 -0.003 0.004
H -0.251 1.672 0.306 0.009 0.010 0.010
H 1.306 0.482 -2.329 -0.011 -0.007 0.011
H 2.645 -1.635 -2.464 -0.005 0.002 -0.003
H 2.101 -3.332 -0.824 3.364 -5.722 -0.163
H -0.994 -2.146 1.892 0.002 0.018 -0.004
H -2.047 -1.106 0.911 -0.017 0.005 -0.015
H 0.271 -1.100 3.587 0.003 -0.012 -0.001
H 0.362 0.677 3.584 -0.004 -0.012 -0.006
H 1.200 -0.262 2.328 -0.008 0.002 0.000

C=C[C@@H](SC)S/C=C\CCl

21
positions, forces
C 3.003 0.252 -1.116 -0.088 -0.112 -0.068
C 2.137 1.223 -0.831 -2.092 -5.548 -2.546
C 0.651 1.154 -1.005 -0.013 -0.089 -0.063
S 0.159 -0.251 -2.025 -0.016 0.028 0.022
C -1.625 -0.036 -1.995 -0.005 0.000 -0.039
S -0.165 1.220 0.636 0.003 0.007 0.006
C 0.315 -0.345 1.252 0.000 -0.014 0.002
C -0.445 -1.100 2.052 0.006 0.005 -0.009
C -1.824 -0.753 2.479 -0.025 0.030 -0.002
Cl -2.971 -2.031 1.945 -0.001 -0.003 -0.002
H 4.059 0.391 -0.937 0.008 0.013 0.009
H 2.689 -0.692 -1.540 0.031 0.003 0.005
H 2.447 2.040 -0.451 2.168 5.718 2.645
H 0.296 2.073 -1.477 0.002 -0.003 0.004
H -2.032 -0.785 -2.671 0.002 -0.001 0.007
H -1.901 0.954 -2.354 -0.003 -0.009 0.008
H -2.020 -0.196 -0.995 0.004 -0.003 0.011
H 1.309 -0.669 0.971 0.003 -0.001 -0.005
H -0.044 -2.039 2.412 0.001 0.002 0.005
H -2.166 0.178 2.037 0.015 -0.020 0.009
H -1.921 -0.701 3.560 0.001 -0.005 0.000

NC(=O)[C@@H]1COC(=O)[C@H]1Cl

16
positions, forces
N 1.978 -0.398 1.304 -0.010 0.010 -0.009
C 1.409 0.515 0.484 0.027 0.029 0.007
O 1.769 1.675 0.421 -0.011 -0.022 0.007
C 0.282 -0.014 -0.384 0.058 0.012 -0.083
C -0.433 1.096 -1.146 1.044 0.521 -2.191
O -1.744 0.571 -1.436 0.080 0.083 -0.051
C -2.056 -0.438 -0.599 -0.024 -0.048 0.037
O -3.090 -1.028 -0.624 0.016 0.006 -0.005
C -0.881 -0.652 0.358 -0.035 0.019 0.004
Cl -0.666 -2.359 0.759 0.004 -0.007 0.003
H 1.621 -1.334 1.375 0.005 -0.007 0.002
H 2.717 -0.096 1.912 -0.008 -0.004 -0.006
H 0.686 -0.749 -1.085 -0.009 0.003 0.017
H 0.086 1.372 -2.183 -1.181 -0.613 2.385
H -0.529 1.992 -0.538 0.037 0.025 -0.104
H -1.101 -0.127 1.288 0.004 -0.006 -0.012

CN(/C=C\C(C)(C)C)C[SiH3]

29
positions, forces
C -1.514 1.197 1.566 -0.029 -0.025 0.003
N -0.655 0.033 1.376 -0.018 -0.019 0.009
C -1.028 -0.695 0.213 0.061 0.096 0.059
C -0.573 -0.506 -1.028 1.508 2.058 2.450
C 0.458 0.440 -1.593 0.046 0.066 0.100
C 1.334 -0.365 -2.559 -0.025 -0.046 -0.010
C -0.274 1.527 -2.389 0.014 0.005 0.012
C 1.364 1.094 -0.554 0.011 0.029 -0.033
C -0.665 -0.824 2.558 -0.005 -0.005 -0.006
Si 0.633 -2.185 2.474 -0.015 -0.013 0.006
H -2.562 0.916 1.746 0.024 0.002 -0.004
H -1.158 1.770 2.421 0.005 0.005 0.014
H -1.474 1.827 0.680 -0.002 0.011 -0.008
H -1.789 -1.465 0.363 -0.005 -0.014 0.000
H -1.003 -1.087 -1.720 -1.588 -2.167 -2.592
H 0.729 -0.837 -3.336 0.013 0.006 0.005
H 2.061 0.287 -3.043 0.005 0.008 -0.009
H 1.876 -1.149 -2.028 -0.004 0.007 -0.002
H 0.446 2.182 -2.882 -0.009 -0.009 0.000
H -0.897 2.136 -1.733 -0.004 -0.001 0.002
H -0.916 1.088 -3.154 -0.005 0.000 -0.011
H 2.114 1.698 -1.071 -0.003 -0.010 0.009
H 0.812 1.740 0.123 0.000 0.002 -0.003
H 1.877 0.346 0.048 -0.001 -0.008 0.009
H -0.432 -0.208 3.430 0.002 0.002 -0.001
H -1.664 -1.260 2.742 0.012 0.008 0.002
H 0.664 -2.875 3.781 0.000 0.005 -0.006
H 1.956 -1.596 2.199 0.009 0.003 -0.001
H 0.317 -3.177 1.428 0.003 0.004 0.006

CC(=O)CC[C@@H](Cl)C(=O)O

19
positions, forces
C 2.454 0.495 -0.628 -0.017 -0.006 -0.025
C 1.046 0.068 -0.929 -0.034 0.133 0.057
O 0.362 0.630 -1.757 0.015 -0.006 -0.013
C 0.523 -1.119 -0.141 -2.273 4.858 2.646
C -0.995 -1.215 -0.124 -0.026 0.077 0.084
C -1.660 -0.316 0.920 -0.024 -0.020 -0.028
Cl -1.255 -0.853 2.568 0.004 0.000 -0.004
C -1.235 1.127 0.740 0.002 -0.009 0.003
O -0.237 1.623 1.187 0.004 0.012 0.002
O -2.105 1.770 -0.050 0.007 0.013 -0.006
H 2.809 1.185 -1.387 0.004 -0.003 0.003
H 3.115 -0.368 -0.555 0.012 -0.010 -0.002
H 2.451 0.989 0.345 -0.005 0.004 0.009
H 0.933 -1.095 0.870 -0.048 0.097 0.036
H 0.893 -1.900 -0.563 2.383 -5.135 -2.753
H -1.309 -2.236 0.085 0.010 0.001 -0.006
H -1.382 -0.930 -1.103 -0.010 0.004 -0.016
H -2.740 -0.381 0.828 0.004 0.005 0.007
H -1.719 2.634 -0.245 -0.009 -0.015 0.007

C#CCC1=C[C@@H]1c1ccc(C)cc1

25
positions, forces
C -0.057 -4.722 -2.577 0.007 0.016 -0.002
C 0.295 -3.578 -2.451 -0.017 -0.040 0.002
C 0.729 -2.194 -2.271 0.019 0.008 0.026
C 1.171 -1.910 -0.886 0.034 0.078 -0.014
C 1.345 -2.259 0.346 0.051 0.117 0.024
C 1.633 -0.809 0.029 2.235 0.481 -0.165
C 0.700 0.278 0.443 0.126 0.089 -0.007
C -0.657 0.044 0.661 0.029 -0.024 -0.002
C -1.506 1.079 1.036 0.034 0.029 0.010
C -1.031 2.378 1.203 0.005 -0.021 -0.021
C -1.952 3.502 1.585 -0.003 0.016 0.039
C 0.328 2.610 0.987 -0.015 -0.046 0.008
C 1.178 1.577 0.613 -0.017 0.007 -0.007
H -0.367 -5.731 -2.696 0.000 0.007 0.002
H 1.545 -1.967 -2.960 0.005 0.005 -0.007
H -0.085 -1.512 -2.524 0.001 0.008 -0.002
H 1.282 -2.991 1.129 0.005 -0.008 0.001
H 2.774 -0.457 -0.037 -2.463 -0.713 0.145
H -1.051 -0.958 0.545 -0.009 -0.013 -0.006
H -2.554 0.872 1.207 -0.024 -0.006 -0.003
H -1.508 4.129 2.358 -0.009 -0.010 -0.017
H -2.164 4.141 0.727 -0.002 0.006 -0.009
H -2.900 3.122 1.959 0.005 -0.001 -0.002
H 0.725 3.608 1.117 0.006 0.024 0.001
H 2.230 1.780 0.452 -0.004 -0.012 0.004